Electron affinities of radicals (computed, gas phase, 298.15 K, machine-learned potential, ±1.8 kJ/mol)

| radical | anion | electron affinity (kJ/mol) |
| --- | --- | --- |
| N[CH]C(=O)S | N[CH-]C(=O)S | 139 |
| CN(C)[CH]C(=O)S | CN(C)[CH-]C(=O)S | 147 |
| CO[CH]C(=O)S | CO[CH-]C(=O)S | 175 |
| O=C(S)[CH]S | O=C(S)[CH-]S | 201 |
| CS[CH]C(=O)S | CS[CH-]C(=O)S | 208 |
| O=C(S)[CH]CO | O=C(S)[CH-]CO | 235 |
| O=C(S)[CH]CF | O=C(S)[CH-]CF | 248 |
| O=C(S)[CH][SiH3] | O=C(S)[CH-][SiH3] | 262 |
| CN(C)CC(=O)[S] | CN(C)CC(=O)[S-] | 266 |
| CSCC(=O)[S] | CSCC(=O)[S-] | 277 |
| [CH2]S(=O)(=O)CC(=O)S | [CH2-]S(=O)(=O)CC(=O)S | 277 |
| O=C(S)[CH]B(O)O | O=C(S)[CH-]B(O)O | 279 |
| NCC(=O)[S] | NCC(=O)[S-] | 288 |
| COCC(=O)[S] | COCC(=O)[S-] | 292 |
| O=C([S])C[SiH3] | O=C([S-])C[SiH3] | 295 |
| O=C([S])CCF | O=C([S-])CCF | 301 |
| O=C([S])CS | O=C([S-])CS | 302 |
| O=C([S])CB(O)O | O=C([S-])CB(O)O | 308 |
| O=C([S])CCO | O=C([S-])CCO | 308 |
| N#C[CH]C(=O)S | N#C[CH-]C(=O)S | 311 |
| N#CCC(=O)[S] | N#CCC(=O)[S-] | 336 |
| CS(=O)(=O)[CH]C(=O)S | CS(=O)(=O)[CH-]C(=O)S | 337 |
| CS(=O)(=O)CC(=O)[S] | CS(=O)(=O)CC(=O)[S-] | 340 |
| [O]B(O)CC(=O)S | O=C(S)CB([O-])O | 350 |
| O=C([S])C[N+](=O)[O-] | O=C([S-])C[N+](=O)[O-] | 352 |